**Geometry, calculated (gas phase, Å, at the energy minimum)**

6
C2HFO2
F -1.52 -0.60 0.57
C -0.40 -0.62 -0.14
C 0.47 0.62 0.09
O 0.16 1.49 0.85
O -0.11 -1.50 -0.87
H 1.39 0.61 -0.50
SMILES: O=CC(=O)F